Geometry, computed (isolated molecules, Å, at the energy minimum)

CC(C)(C)c1ccoc1NC(=O)c1ccccc1, C15H17NO2:

Rotational constants (GHz): 0.576, 0.362, 0.351

35
CC(C)(C)c1ccoc1NC(=O)c1ccccc1
H -0.025 -2.912 0.315
H -1.813 -0.712 -0.636
C 0.334 -1.901 0.515
C 2.321 -0.119 -2.871
H -1.870 -1.235 3.096
H -2.408 -2.079 0.292
C -2.013 -1.066 0.374
C -0.527 1.500 1.010
H 3.212 -0.586 -3.267
C -0.069 0.163 -2.889
C -1.252 1.673 -1.349
C 1.073 -0.442 -3.396
N -1.376 1.928 -0.002
H -2.785 -0.436 0.814
H 1.686 2.538 3.044
O -2.176 1.910 -2.103
H 1.235 -1.974 1.125
C -1.097 -1.786 2.561
C 0.027 1.074 -1.837
H -1.464 -2.793 2.365
O 0.226 2.494 1.582
C -0.753 -1.094 1.236
H 0.992 -1.158 -4.200
H 0.601 -1.434 -0.433
C 0.825 0.555 2.497
H 1.370 2.136 -0.529
C -0.215 0.284 1.539
C 2.422 0.815 -1.845
H -1.046 -0.060 -3.295
H 3.392 1.081 -1.448
C 1.038 1.890 2.484
H -2.254 2.360 0.244
H -0.226 -1.866 3.210
C 1.279 1.407 -1.321
H 1.336 -0.158 3.119

CC(C)(C)c1ccoc1NCc1ccc2ncncc2c1, C17H19N3O:

Rotational constants (GHz): 0.480, 0.230, 0.218

40
CC(C)(C)c1ccoc1NCc1ccc2ncncc2c1
C -0.592 -2.151 0.352
H -1.466 0.397 -0.775
C 0.673 3.049 -1.323
C 0.128 1.650 -1.604
N 0.147 -1.616 -1.950
H 1.741 -0.459 3.280
H 1.479 3.306 -2.012
C -1.014 1.376 -0.619
H 4.236 -0.627 -0.818
C 1.232 0.628 -1.441
C -1.147 0.174 4.634
O 2.356 -1.320 -1.356
H -0.122 3.785 -1.443
C -2.469 -1.472 1.753
C 0.295 -1.628 1.264
C -0.109 -2.688 -0.969
H -3.527 -1.409 1.959
C 0.664 -0.430 3.415
H 0.386 1.846 -3.750
H -0.653 1.408 0.409
H -1.200 2.367 -3.160
H 3.064 1.832 -0.896
H 0.819 -3.242 -0.847
H -0.825 0.650 -3.303
H -0.699 -1.109 -2.161
H -2.675 -2.488 -0.103
C -1.983 -2.068 0.617
N -2.044 -0.315 3.815
C 2.608 0.878 -1.094
C -0.181 -1.005 2.439
H -1.514 0.656 5.531
C 3.232 -0.320 -1.042
H -0.845 -3.360 -1.405
N 0.208 0.153 4.498
C -0.410 1.624 -3.039
C 1.155 -0.728 -1.590
H -1.797 2.127 -0.735
C -1.566 -0.919 2.689
H 1.053 3.126 -0.304
H 1.363 -1.676 1.085

CC(C)(C)c1ccsn1, C7H11NS:

Rotational constants (GHz): 2.837, 0.966, 0.854

20
CC(C)(C)c1ccsn1
H 0.996 -0.167 1.910
H 2.062 -0.552 -0.359
S -1.438 2.784 -1.146
H -1.061 -2.555 -0.057
H 1.068 -1.057 -1.729
C -1.258 -1.519 -0.337
C -0.321 0.797 -0.290
N -1.443 1.161 -0.882
C 0.135 -0.752 1.587
H -2.173 -1.192 0.153
H -0.743 -0.391 2.123
H 1.380 -2.179 -0.399
H 1.560 1.737 0.443
H 0.307 -1.791 1.870
C 0.095 3.050 -0.464
C 0.598 1.857 -0.030
C 1.187 -1.135 -0.648
C -0.074 -0.651 0.073
H 0.546 4.027 -0.409
H -1.423 -1.473 -1.411

CC(C)(C)c1cn[nH]c1, C7H12N2:

Rotational constants (GHz): 3.130, 1.187, 1.058

21
CC(C)(C)c1cn[nH]c1
C 0.341 -0.619 0.069
H 1.163 -1.869 1.635
H 2.135 -1.589 -0.663
C -1.574 1.031 -0.547
H -1.512 -1.752 0.123
H 2.320 0.149 -0.403
H -0.098 -2.688 -0.366
C -0.585 -1.716 -0.450
N -1.722 2.372 -0.441
C -0.325 0.727 -0.049
H -2.350 0.411 -0.958
H 1.423 -0.438 -1.805
H 1.349 -0.139 1.935
C 0.196 1.985 0.333
N -0.652 2.979 0.095
H -0.834 -1.555 -1.500
C 0.676 -0.898 1.537
C 1.634 -0.624 -0.751
H -0.228 -0.901 2.145
H 1.155 2.208 0.772
H -2.512 2.927 -0.711

CC(C)(C)c1cn[nH]n1, C6H11N3:

Rotational constants (GHz): 3.165, 1.231, 1.097

20
CC(C)(C)c1cn[nH]n1
H 1.543 0.219 1.706
C 1.321 0.914 0.897
N 0.025 -2.627 -1.619
H -0.314 -0.768 -2.524
H -0.350 2.571 -0.486
H 0.466 1.519 -1.644
C -0.312 1.555 -0.881
C -0.023 0.572 0.250
C 0.037 -0.826 -0.300
C -1.132 0.652 1.301
H -1.182 1.659 1.717
H -2.100 0.412 0.861
H 0.401 -3.843 -0.032
N 0.252 -2.903 -0.349
C -0.117 -1.301 -1.612
H 2.128 0.856 0.166
N 0.272 -1.879 0.489
H 1.296 1.926 1.303
H -0.940 -0.050 2.110
H -1.271 1.341 -1.354

CC(C)(C)c1cnc(Br)s1, C7H10BrNS:

Rotational constants (GHz): 2.461, 0.370, 0.346

20
CC(C)(C)c1cnc(Br)s1
C -0.297 0.160 -0.621
H -2.161 -0.868 -0.192
H 1.540 -1.900 0.430
C 0.142 1.554 -1.083
H -0.130 -1.882 -1.349
H -2.264 0.317 -1.502
H 1.259 -0.859 -1.748
H -2.199 0.859 0.177
H -0.198 2.324 -0.390
N 1.557 -1.169 2.416
C 1.005 -0.192 3.047
Br 1.273 0.146 4.866
C 1.161 -1.141 1.094
S -0.025 0.831 2.120
H 1.228 1.614 -1.153
C 0.175 -0.877 -1.638
C 0.308 -0.143 0.726
C -1.825 0.113 -0.526
H -0.282 1.770 -2.064
H -0.267 -0.656 -2.610